Computed conformers (gas phase, atoms numbered as in the SMILES, hydrogens last, ±0.4 kJ/mol):

CN(C)C/C=C/C(N)=O

conformer: shape, ΔE (kJ/mol)
- 1: C1-N2-C4-C5 76°; N2-C4-C5-C6 14°; C5-C6-C7-N8 -179°; C6-C7-N8-H20 7°, 0.00
- 2: C1-N2-C4-C5 171°; N2-C4-C5-C6 128°; C5-C6-C7-N8 179°; C6-C7-N8-H20 3°, 0.81
- 3: C1-N2-C4-C5 70°; N2-C4-C5-C6 -126°; C5-C6-C7-N8 -19°; C6-C7-N8-H20 -173°, 4.06
- 4: C1-N2-C4-C5 175°; N2-C4-C5-C6 -112°; C5-C6-C7-N8 -177°; C6-C7-N8-H20 10°, 7.01
- 5: C1-N2-C4-C5 77°; N2-C4-C5-C6 11°; C5-C6-C7-N8 -25°; C6-C7-N8-H20 -25°, 7.27

CN(C)C/C=C\C(N)=O

- 1: C1-N2-C4-C5 62°; N2-C4-C5-C6 74°; C5-C6-C7-N8 -27°; C6-C7-N8-H20 -174°; hydrogen bond N8-H···N2 1.97 Å, 0.00
- 2: C1-N2-C4-C5 -168°; N2-C4-C5-C6 -163°; C5-C6-C7-N8 171°; C6-C7-N8-H20 -13°, 8.82
- 3: C1-N2-C4-C5 -168°; N2-C4-C5-C6 -158°; C5-C6-C7-N8 168°; C6-C7-N8-H20 -173°, 8.84

C=Cc1cc(N)on1

- 1: C1-C2-C3-C4 0°; C4-C5-N6-H13 -159°, 0.00
- 2: C1-C2-C3-C4 -180°; C4-C5-N6-H13 28°, 7.12

COc1ncc(OC(F)(F)F)cc1[Si](C)(C)CC(C)=O

- 1: C1-O2-C3-N4 4°; C5-C6-O7-C8 -95°; C6-O7-C8-F9 -179°; C12-C13-Si14-C15 126°; C13-Si14-C17-C18 -60°, 0.00
- 2: C1-O2-C3-N4 0°; C5-C6-O7-C8 95°; C6-O7-C8-F9 -180°; C12-C13-Si14-C15 120°; C13-Si14-C17-C18 -167°, 2.69
- 3: C1-O2-C3-N4 0°; C5-C6-O7-C8 92°; C6-O7-C8-F9 58°; C12-C13-Si14-C15 114°; C13-Si14-C17-C18 74°, 3.32
- 4: C1-O2-C3-N4 -11°; C5-C6-O7-C8 -6°; C6-O7-C8-F9 -177°; C12-C13-Si14-C15 -7°; C13-Si14-C17-C18 48°, 7.74
- 5: C1-O2-C3-N4 1°; C5-C6-O7-C8 177°; C6-O7-C8-F9 62°; C12-C13-Si14-C15 1°; C13-Si14-C17-C18 -172°, 8.73

CC(=O)OC/C=N/CO

- 1: C1-C2-O4-C5 173°; C2-O4-C5-C6 -77°; O4-C5-C6-N7 3°; C6-N7-C8-O9 2°; N7-C8-O9-H18 -172°, 0.00
- 2: C1-C2-O4-C5 179°; C2-O4-C5-C6 81°; O4-C5-C6-N7 133°; C6-N7-C8-O9 130°; N7-C8-O9-H18 50°, 0.03
- 3: C1-C2-O4-C5 -179°; C2-O4-C5-C6 -174°; O4-C5-C6-N7 -138°; C6-N7-C8-O9 -130°; N7-C8-O9-H18 -49°, 1.75
- 4: C1-C2-O4-C5 -173°; C2-O4-C5-C6 78°; O4-C5-C6-N7 -3°; C6-N7-C8-O9 123°; N7-C8-O9-H18 45°, 1.94

O=C(O)CC(=O)CC(=O)CC(=O)O

- 1: O1-C2-O3-H14 0°; O1-C2-C4-C5 -2°; C2-C4-C5-O6 -120°; C4-C5-C7-C8 149°; C5-C7-C8-O9 147°, 0.00
- 2: O1-C2-O3-H14 -1°; O1-C2-C4-C5 -15°; C2-C4-C5-O6 -138°; C4-C5-C7-C8 35°; C5-C7-C8-O9 29°, 2.40
- 3: O1-C2-O3-H14 0°; O1-C2-C4-C5 -5°; C2-C4-C5-O6 -113°; C4-C5-C7-C8 88°; C5-C7-C8-O9 -87°, 4.92
- 4: O1-C2-O3-H14 0°; O1-C2-C4-C5 16°; C2-C4-C5-O6 -141°; C4-C5-C7-C8 51°; C5-C7-C8-O9 -36°, 6.37